## Computed geometry and vibrations of Clc1ccc(Cl)cc1, C6H4Cl2 (isolated molecules, Å, at the energy minimum)

12
C6H4Cl2
C -1.199 -0.285 0.615
C -0.670 0.995 0.711
Cl -2.710 -0.640 1.379
Cl 2.703 0.644 -1.391
C 1.200 0.285 -0.614
H 0.968 2.272 0.153
H 1.200 -1.758 -1.261
C 0.671 -0.996 -0.708
C -0.538 -1.283 -0.088
H -0.966 -2.272 -0.151
C 0.540 1.282 0.091
H -1.199 1.757 1.263

Harmonic vibrations (cm^-1): 102, 221, 296, 332, 353, 417, 491, 559, 636, 705, 762, 832, 838, 960, 979, 1033, 1116, 1119, 1120, 1191, 1291, 1318, 1422, 1515, 1619, 1627, 3208, 3208, 3220, 3222
Zero-point energy: 51.1 kcal/mol
Entropy at 298.15 K (vibrations below 60 cm^-1 counted as 60): 337.4 J/(mol K)
Rotational constants (GHz): 5.704, 0.674, 0.603